## Reaction thermochemistry (calculated, isolated molecules, 298.15 K, ±0.5 to 1.2 kcal/mol)

| reaction | type | heat of reaction (kcal/mol) | Gibbs energy of reaction (kcal/mol) |
| --- | --- | --- | --- |
| NC(CC1CC1)CC(F)(F)F + [H][H] ⇌ CCCCC(N)CC(F)(F)F | opening of the three-membered ring with hydrogen | -35.5 | -28.0 |
| NC(CC1CC1)CC(F)(F)F + ClCl ⇌ NC(CC1CC1Cl)CC(F)(F)F + Cl | chlorination of a saturated carbon | -27.4 | -26.5 |
| CC#CC(O)(C#N)Cc1ccc(OC)cc1 ⇌ CC#CC(C#N)=Cc1ccc(OC)cc1 + O | loss of water | 0.1 | -11.3 |
| CC#CC(O)(C#N)Cc1ccc(OC)cc1 + ClCl ⇌ CC#CC(O)(C#N)Cc1ccc(OC)c(Cl)c1 + Cl | chlorination of the aromatic ring | -28.1 | -27.3 |
| CC(=O)OC(Br)C[N+](=O)[O-] + N ⇌ CC(=O)OC(N)C[N+](=O)[O-] + Br | exchange of bromine for amino | -4.0 | -2.9 |
| CC(=O)OC(Br)C[N+](=O)[O-] + C ⇌ CC + O=COC(Br)C[N+](=O)[O-] | exchange of groups with methane | 11.3 | 11.0 |
| NC(=O)CCc1cccc(CO)c1 ⇌ NC(=O)CCc1cccc(C=O)c1 + [H][H] | loss of hydrogen from the alcohol | 13.3 | 4.9 |
| NC(=O)CCc1cccc(CO)c1 + ClCl ⇌ NC(=O)C(Cl)Cc1cccc(CO)c1 + Cl | chlorination of a saturated carbon | -29.6 | -28.6 |
| CN(C)c1cc(C(F)(F)F)[nH]n1 + ClCl ⇌ CN(C)c1n[nH]c(C(F)(F)F)c1Cl + Cl | chlorination of the aromatic ring | -23.7 | -22.8 |
| CN(C)c1cc(C(F)(F)F)[nH]n1 + C ⇌ Cc1cc(N(C)C)n[nH]1 + FC(F)F | exchange of groups with methane | 2.0 | -0.4 |
| CN(C)c1c[nH]c(CCO)c1S(N)(=O)=O + O[N+](=O)[O-] ⇌ CN(C)c1c([N+](=O)[O-])[nH]c(CCO)c1S(N)(=O)=O + O | nitration of the aromatic ring with nitric acid | -27.8 | -27.3 |
| CN(C)c1c[nH]c(CCO)c1S(N)(=O)=O ⇌ C=Cc1[nH]cc(N(C)C)c1S(N)(=O)=O + O | loss of water | 9.6 | -2.6 |
| C#CC=C=CN + C ⇌ C#C + CC=C=CN | exchange of groups with methane | 7.1 | 7.0 |
| C#CC=C=CN + Cl ⇌ C#CC=CC(N)Cl | addition of hydrogen chloride to the C=C bond | -29.7 | -18.6 |
| CSc1csc(CN)n1 + O[N+](=O)[O-] ⇌ CSc1nc(CN)sc1[N+](=O)[O-] + O | nitration of the aromatic ring with nitric acid | -26.1 | -24.5 |
| CSc1csc(CN)n1 + ClCl ⇌ NCc1nc(SCCl)cs1 + Cl | chlorination of a saturated carbon | -27.1 | -26.4 |
| CC(=O)Nc1cc(C(=O)O)on1 + ClCl ⇌ CC(=O)Nc1noc(C(=O)O)c1Cl + Cl | chlorination of the aromatic ring | -21.3 | -20.1 |
| CC(=O)Nc1cc(C(=O)O)on1 + O ⇌ CC(=O)O + Nc1cc(C(=O)O)on1 | hydrolysis of the C(=O)-N bond | 1.1 | -0.1 |
| COC(=O)N1CCC(N(C)C)CC1=O + O ⇌ CN(C)C1CCN(C(=O)O)C(=O)C1 + CO | hydrolysis of the C(=O)-O bond | -3.8 | -4.2 |
| COC(=O)N1CCC(N(C)C)CC1=O + ClCl ⇌ COC(=O)N1CCC(N(C)CCl)CC1=O + Cl | chlorination of a saturated carbon | -34.5 | -33.8 |
| CP(C)c1cnc2c(C(=O)OC(C)(S)S(N)(=O)=O)[nH]cc2c1 + O[N+](=O)[O-] ⇌ CP(C)c1cc2c[nH]c(C(=O)OC(C)(S)S(N)(=O)=O)c2nc1[N+](=O)[O-] + O | nitration of the aromatic ring with nitric acid | -26.9 | -25.0 |
| CP(C)c1cnc2c(C(=O)OC(C)(S)S(N)(=O)=O)[nH]cc2c1 + O ⇌ CC(O)(S)S(N)(=O)=O + CP(C)c1cnc2c(C(=O)O)[nH]cc2c1 | hydrolysis of the C(=O)-O bond | -1.4 | -4.3 |
| C1=CCN(C2CC2)C=C1 + [H][H] ⇌ CC(C)N1C=CC=CC1 | opening of the three-membered ring with hydrogen | -36.5 | -28.6 |
| C1=CCN(C2CC2)C=C1 + ClCl ⇌ ClC1C=CC=CN1C1CC1 + Cl | chlorination of a saturated carbon | -39.7 | -39.4 |